**Reaction thermochemistry (calculated, isolated molecules, 298.15 K, ±2 kJ/mol)**

reaction	ΔH (kJ/mol)
CC#CNC(N)=O + [H][H] = CC=CNC(N)=O	-185
CC#CNC(N)=O + O = CC#CN + NC(=O)O	10
CC#CNC(N)=O + ClCl = NC(=O)NC#CCCl + Cl	-104
CC#CNC(N)=O + C = C#CNC(N)=O + CC	27
C#CC(N)(O)CS(C)=O + C = C#CC(C)(N)O + CS(C)=O	19
C#CC(N)(O)CS(C)=O + ClCl = C#CC(N)(O)CS(=O)CCl + Cl	-101
C#CC(N)(O)CS(C)=O + [H][H] = C=CC(N)(O)CS(C)=O	-183
C#CC(N)(O)CS(C)=O = C#CC(N)=CS(C)=O + O	28